Computed bond strengths of CC(=O)CCCC(Cl)c1ccc(Cl)cc1 (isolated molecules, 298.15 K, ±0.6 kcal/mol)

bond,radicals formed,bond dissociation enthalpy (kcal/mol)
C-H,CC(=O)CCCC(Cl)c1c[c]c(Cl)cc1 + [H],114.5
C-H,CC(=O)CCCC(Cl)c1[c]cc(Cl)cc1 + [H],112.9
C-C,CC(=O)CCC[CH]Cl + Clc1cc[c]cc1,100.6
C-H,CC(=O)CC[CH]C(Cl)c1ccc(Cl)cc1 + [H],98.4
C-H,CC(=O)C[CH]CC(Cl)c1ccc(Cl)cc1 + [H],97.9
C-Cl,CC(=O)CCCC(Cl)c1cc[c]cc1 + [Cl],97.2
C-H,[CH2]C(=O)CCCC(Cl)c1ccc(Cl)cc1 + [H],95.9
C-H,CC(=O)[CH]CCC(Cl)c1ccc(Cl)cc1 + [H],91.5
C-C,[CH2]CC(C)=O + [CH2]C(Cl)c1ccc(Cl)cc1,90.1
C-C,[CH3] + O=[C]CCCC(Cl)c1ccc(Cl)cc1,85.1
C-C,[CH2]C(C)=O + [CH2]CC(Cl)c1ccc(Cl)cc1,84.5
C-H,CC(=O)CCC[C](Cl)c1ccc(Cl)cc1 + [H],83.8
C-C,C[C]=O + [CH2]CCC(Cl)c1ccc(Cl)cc1,83.7
C-C,[CH2]CCC(C)=O + Cl[CH]c1ccc(Cl)cc1,77.3
C-Cl,CC(=O)CCC[CH]c1ccc(Cl)cc1 + [Cl],72.9